# Enthalpies of homolysis, calculated (gas phase, 298.15 K, ±0.7 kcal/mol)

## COc1cc(Cl)c(Cc2ccc3nnn(CCO)c3c2)c(NN)n1

bond: radicals formed; enthalpy of homolysis (kcal/mol)
- N-N: COc1cc(Cl)c(Cc2ccc3nnn(CCO)c3c2)c([NH])n1 + [NH2]; 58.7
- C-O: [CH3] + NNc1nc([O])cc(Cl)c1Cc1ccc2nnn(CCO)c2c1; 67.3
- N-H: COc1cc(Cl)c(Cc2ccc3nnn(CCO)c3c2)c([N]N)n1 + [H]; 74.1
- N-H: COc1cc(Cl)c(Cc2ccc3nnn(CCO)c3c2)c(N[NH])n1 + [H]; 81.3
- C-C: [CH2]n1nnc2ccc(Cc3c(Cl)cc(OC)nc3NN)cc21 + [CH2]O; 82.7
- C-H: COc1cc(Cl)c([CH]c2ccc3nnn(CCO)c3c2)c(NN)n1 + [H]; 85.0
- C-N: COc1cc(Cl)c(Cc2ccc3nnn(CCO)c3c2)[c]n1 + [NH]N; 86.5
- C-C: [CH2]c1c(Cl)cc(OC)nc1NN + OCCn1nnc2cc[c]cc21; 91.8
- C-H: COc1cc(Cl)c(Cc2ccc3nnn([CH]CO)c3c2)c(NN)n1 + [H]; 93.7
- C-N: COc1cc(Cl)c(Cc2ccc3c(c2)[N]N=N3)c(NN)n1 + [CH2]CO; 93.8
- C-C: COc1cc(Cl)[c]c(NN)n1 + [CH2]c1ccc2nnn(CCO)c2c1; 95.7
- C-O: [CH2]Cn1nnc2ccc(Cc3c(Cl)cc(OC)nc3NN)cc21 + [OH]; 96.1
- C-Cl: COc1c[c]c(Cc2ccc3nnn(CCO)c3c2)c(NN)n1 + [Cl]; 96.8
- C-H: COc1cc(Cl)c(Cc2ccc3nnn(C[CH]O)c3c2)c(NN)n1 + [H]; 96.9
- C-H: [CH2]Oc1cc(Cl)c(Cc2ccc3nnn(CCO)c3c2)c(NN)n1 + [H]; 98.3
- C-O: C[O] + NNc1n[c]cc(Cl)c1Cc1ccc2nnn(CCO)c2c1; 104.4
- O-H: COc1cc(Cl)c(Cc2ccc3nnn(CC[O])c3c2)c(NN)n1 + [H]; 106.2
- C-H: COc1cc(Cl)c(Cc2[c]cc3nnn(CCO)c3c2)c(NN)n1 + [H]; 113.3
- C-H: COc1cc(Cl)c(Cc2[c]c3c(cc2)nnn3CCO)c(NN)n1 + [H]; 113.6
- C-H: COc1cc(Cl)c(Cc2c[c]c3nnn(CCO)c3c2)c(NN)n1 + [H]; 114.8
- C-H: COc1[c]c(Cl)c(Cc2ccc3nnn(CCO)c3c2)c(NN)n1 + [H]; 117.5

## COc1cc(Cl)ccc1C

- C-O: [CH3] + Cc1ccc(Cl)cc1[O]; 64.2
- C-H: [CH2]c1ccc(Cl)cc1OC + [H]; 89.4
- C-Cl: COc1c[c]ccc1C + [Cl]; 97.1
- C-H: [CH2]Oc1cc(Cl)ccc1C + [H]; 98.0
- C-O: C[O] + Cc1[c]cc(Cl)cc1; 102.5
- C-C: COc1[c]ccc(Cl)c1 + [CH3]; 104.5
- C-H: COc1cc(Cl)c[c]c1C + [H]; 112.7
- C-H: COc1[c]c(Cl)ccc1C + [H]; 114.2
- C-H: COc1cc(Cl)[c]cc1C + [H]; 115.2

## COc1cc(F)c[nH]1

- C-O: [CH3] + [O]c1cc(F)c[nH]1; 46.4
- N-H: COC1=CC(F)=C[N]1 + [H]; 79.7
- C-H: [CH2]Oc1cc(F)c[nH]1 + [H]; 98.6
- C-O: C[O] + Fc1c[c][nH]c1; 107.4
- C-H: COc1cc(F)[c][nH]1 + [H]; 117.0
- C-H: COc1[c]c(F)c[nH]1 + [H]; 121.8
- C-F: COc1c[c]c[nH]1 + [F]; 127.8

## COc1cc(F)ncc1S(=O)(=O)NCCC(C)(C)C

- C-O: [CH3] + CC(C)(C)CCNS(=O)(=O)c1cnc(F)cc1[O]; 74.3
- N-S: COc1cc(F)ncc1[S](=O)=O + CC(C)(C)CC[NH]; 77.7
- C-S: COc1[c]cnc(F)c1 + CC(C)(C)CCN[S](=O)=O; 84.9
- C-C: [CH2]NS(=O)(=O)c1cnc(F)cc1OC + [CH2]C(C)(C)C; 85.6
- C-C: [CH2]CNS(=O)(=O)c1cnc(F)cc1OC + C[C](C)C; 86.8
- C-C: COc1cc(F)ncc1S(=O)(=O)NCC[C](C)C + [CH3]; 87.4
- C-N: COc1cc(F)ncc1S([NH])(=O)=O + [CH2]CC(C)(C)C; 90.8
- C-H: COc1cc(F)ncc1S(=O)(=O)N[CH]CC(C)(C)C + [H]; 92.9
- C-H: COc1cc(F)ncc1S(=O)(=O)NC[CH]C(C)(C)C + [H]; 98.7
- C-H: [CH2]Oc1cc(F)ncc1S(=O)(=O)NCCC(C)(C)C + [H]; 99.7
- C-H: [CH2]C(C)(C)CCNS(=O)(=O)c1cnc(F)cc1OC + [H]; 102.4
- N-H: COc1cc(F)ncc1S(=O)(=O)[N]CCC(C)(C)C + [H]; 102.4
- C-O: C[O] + CC(C)(C)CCNS(=O)(=O)c1[c]cc(F)nc1; 105.4
- C-H: COc1cc(F)n[c]c1S(=O)(=O)NCCC(C)(C)C + [H]; 111.3
- C-H: COc1[c]c(F)ncc1S(=O)(=O)NCCC(C)(C)C + [H]; 115.2
- C-F: COc1c[c]ncc1S(=O)(=O)NCCC(C)(C)C + [F]; 126.4

## COc1cc(N(C)C)c2c(n1)C(NO)(S(N)(=O)=O)C2

- N-O: COc1cc(N(C)C)c2c(n1)C([NH])(S(N)(=O)=O)C2 + [OH]; 64.1
- C-S: COc1cc(N(C)C)c2c(n1)[C](NO)C2 + N[S](=O)=O; 66.9
- C-N: COc1cc(N(C)C)c2c(n1)[C](S(N)(=O)=O)C2 + [NH]O; 68.3
- C-O: [CH3] + CN(C)c1cc([O])nc2c1CC2(NO)S(N)(=O)=O; 70.7
- N-S: COc1cc(N(C)C)c2c(n1)C(NO)([S](=O)=O)C2 + [NH2]; 76.9
- O-H: COc1cc(N(C)C)c2c(n1)C(N[O])(S(N)(=O)=O)C2 + [H]; 78.2
- C-N: C[N]c1cc(OC)nc2c1CC2(NO)S(N)(=O)=O + [CH3]; 78.2
- N-H: COc1cc(N(C)C)c2c(n1)C([N]O)(S(N)(=O)=O)C2 + [H]; 84.8
- C-H: [CH2]N(C)c1cc(OC)nc2c1CC2(NO)S(N)(=O)=O + [H]; 91.4
- C-H: COc1cc(N(C)C)c2c(n1)C(NO)(S(N)(=O)=O)[CH]2 + [H]; 94.7
- C-H: [CH2]Oc1cc(N(C)C)c2c(n1)C(NO)(S(N)(=O)=O)C2 + [H]; 98.2
- C-N: COc1c[c]c2c(n1)C(NO)(S(N)(=O)=O)C2 + C[N]C; 100.6
- C-O: C[O] + CN(C)c1c[c]nc2c1CC2(NO)S(N)(=O)=O; 105.1
- N-H: COc1cc(N(C)C)c2c(n1)C(NO)(S([NH])(=O)=O)C2 + [H]; 108.7
- C-H: COc1[c]c(N(C)C)c2c(n1)C(NO)(S(N)(=O)=O)C2 + [H]; 114.3

## COc1cc(N(N)P(C)C)ccn1

- N-N: COc1cc([N]P(C)C)ccn1 + [NH2]; 53.9
- N-P: COc1cc([N]N)ccn1 + C[P]C; 56.0
- C-P: COc1cc(N(N)[P]C)ccn1 + [CH3]; 73.2
- C-O: [CH3] + CP(C)N(N)c1ccnc([O])c1; 73.7
- N-H: COc1cc(N([NH])P(C)C)ccn1 + [H]; 83.4
- C-N: COc1c[c]ccn1 + CP(C)[N]N; 85.4
- C-H: [CH2]Oc1cc(N(N)P(C)C)ccn1 + [H]; 98.3
- C-H: [CH2]P(C)N(N)c1ccnc(OC)c1 + [H]; 99.1
- C-O: C[O] + CP(C)N(N)c1c[c]ncc1; 104.6
- C-H: COc1cc(N(N)P(C)C)c[c]n1 + [H]; 108.2
- C-H: COc1cc(N(N)P(C)C)[c]cn1 + [H]; 113.5
- C-H: COc1[c]c(N(N)P(C)C)ccn1 + [H]; 113.8

## COc1cc(NC(C)=O)c(C=O)cc1C(=O)O

- C-O: [CH3] + CC(=O)Nc1cc([O])c(C(=O)O)cc1C=O; 67.9
- C-C: COc1cc(N[C]=O)c(C=O)cc1C(=O)O + [CH3]; 90.3
- C-N: COc1cc([NH])c(C=O)cc1C(=O)O + C[C]=O; 90.4
- C-H: COc1cc(NC(C)=O)c([C]=O)cc1C(=O)O + [H]; 93.3
- C-H: [CH2]C(=O)Nc1cc(OC)c(C(=O)O)cc1C=O + [H]; 97.7
- C-H: [CH2]Oc1cc(NC(C)=O)c(C=O)cc1C(=O)O + [H]; 100.2
- C-O: C[O] + CC(=O)Nc1c[c]c(C(=O)O)cc1C=O; 103.1
- C-C: COc1cc(NC(C)=O)[c]cc1C(=O)O + [CH]=O; 106.2
- N-H: COc1cc([N]C(C)=O)c(C=O)cc1C(=O)O + [H]; 106.7
- C-C: COc1[c]cc(C=O)c(NC(C)=O)c1 + O=[C]O; 106.9
- C-O: COc1cc(NC(C)=O)c(C=O)cc1[C]=O + [OH]; 108.5
- O-H: COc1cc(NC(C)=O)c(C=O)cc1C([O])=O + [H]; 108.9
- C-H: COc1[c]c(NC(C)=O)c(C=O)cc1C(=O)O + [H]; 111.7
- C-H: COc1cc(NC(C)=O)c(C=O)[c]c1C(=O)O + [H]; 115.7
- C-N: COc1c[c]c(C=O)cc1C(=O)O + CC([NH])=O; 119.5

## COc1cc(NO)cc(C(O)c2cccc(C)c2)n1

- N-O: COc1cc([NH])cc(C(O)c2cccc(C)c2)n1 + [OH]; 55.8
- C-O: [CH3] + Cc1cccc(C(O)c2cc(NO)cc([O])n2)c1; 72.3
- O-H: COc1cc(N[O])cc(C(O)c2cccc(C)c2)n1 + [H]; 73.5
- C-H: COc1cc(NO)cc([C](O)c2cccc(C)c2)n1 + [H]; 75.2
- N-H: COc1cc([N]O)cc(C(O)c2cccc(C)c2)n1 + [H]; 78.1
- C-O: COc1cc(NO)cc([CH]c2cccc(C)c2)n1 + [OH]; 78.4
- C-C: COc1cc(NO)cc([CH]O)n1 + Cc1c[c]ccc1; 84.2
- C-N: COc1c[c]cc(C(O)c2cccc(C)c2)n1 + [NH]O; 86.8
- C-C: COc1cc(NO)c[c]n1 + Cc1cccc([CH]O)c1; 87.1
- C-H: [CH2]c1cccc(C(O)c2cc(NO)cc(OC)n2)c1 + [H]; 89.5
- C-H: [CH2]Oc1cc(NO)cc(C(O)c2cccc(C)c2)n1 + [H]; 98.6
- C-C: COc1cc(NO)cc(C(O)c2c[c]ccc2)n1 + [CH3]; 103.0
- C-O: C[O] + Cc1cccc(C(O)c2cc(NO)c[c]n2)c1; 105.1
- O-H: COc1cc(NO)cc(C([O])c2cccc(C)c2)n1 + [H]; 108.0
- C-H: COc1cc(NO)cc(C(O)c2c[c]cc(C)c2)n1 + [H]; 112.5
- C-H: COc1cc(NO)cc(C(O)c2[c]c(C)ccc2)n1 + [H]; 112.5
- C-H: COc1cc(NO)cc(C(O)c2cc[c]c(C)c2)n1 + [H]; 112.6
- C-H: COc1cc(NO)cc(C(O)c2[c]ccc(C)c2)n1 + [H]; 112.9
- C-H: COc1cc(NO)[c]c(C(O)c2cccc(C)c2)n1 + [H]; 115.5
- C-H: COc1[c]c(NO)cc(C(O)c2cccc(C)c2)n1 + [H]; 117.2